Bonds broken and formed (computed, gas phase, 298.15 K, bond dissociation enthalpies in kJ/mol, ±2 kJ/mol):

C#CCN=CCS + Br (hydrogen bromide) → C#CBr (bromoacetylene) + CN=CCS: ΔH 57.0 kJ/mol
  broken: C-C in C#CCN=CCS 462.0, Br-H in Br (hydrogen bromide) 364.7
  formed: C-Br in C#CBr (bromoacetylene) 398.6, C-H in CN=CCS 371.1

O=Cc1ncc(C(=O)O)cn1 + O (water) → O=Cc1ncc(O)cn1 + O=CO (formic acid): ΔH 59.3 kJ/mol
  broken: C-C in O=Cc1ncc(C(=O)O)cn1 444.7, O-H in O (water) 496.4
  formed: C-O in O=Cc1ncc(O)cn1 470.2, C-H in O=CO (formic acid) 411.6